# Computed effects of one substituent (isolated molecules, 298.15 K, ±0.4 kcal/mol)

## Bond dissociation enthalpy

substituent: molecule; product; bond dissociation enthalpy (kcal/mol)
- phenyl: ClCC#CCc1ccccc1; [C]#CCCl + [CH2]c1ccccc1; 112.5
- dimethylamino: CN(C)CC#CCCl; [CH2]N(C)C + [C]#CCCl; 117.0
- acetamido: CC(=O)NCC#CCCl; [CH2]NC(C)=O + [C]#CCCl; 117.1
- formyl: O=CCC#CCCl; [CH2]C=O + [C]#CCCl; 117.2
- methoxycarbonyl: COC(=O)CC#CCCl; [CH2]C(=O)OC + [C]#CCCl; 119.5
- hydroxy: OCC#CCCl; [CH2]O + [C]#CCCl; 120.3
- acetoxy: CC(=O)OCC#CCCl; [CH2]OC(C)=O + [C]#CCCl; 121.9
- bromo: ClCC#CCBr; [C]#CCCl + [CH2]Br; 122.4
- cyclopropyl: ClCC#CCC1CC1; [C]#CCCl + [CH2]C1CC1; 123.1
- methyl: CCC#CCCl; [CH2]C + [C]#CCCl; 125.4
- ethyl: CCCC#CCCl; [CH2]CC + [C]#CCCl; 126.2
- benzyl: ClCC#CCCc1ccccc1; [C]#CCCl + [CH2]Cc1ccccc1; 126.9

- formyl: COC(O)(C=O)CF; C[O] + O=C[C](O)CF; 72.0
- methylsulfonyl: COC(O)(CF)S(C)(=O)=O; C[O] + CS(=O)(=O)[C](O)CF; 84.2
- methyl: COC(C)(O)CF; C[O] + C[C](O)CF; 88.3
- H: COC(O)CF; C[O] + O[CH]CF; 88.9
- chloro: COC(O)(Cl)CF; C[O] + O[C](Cl)CF; 91.7
- trifluoromethoxy: COC(O)(CF)OC(F)(F)F; C[O] + O[C](CF)OC(F)(F)F; 93.0

## Proton affinity

substituent: molecule; product; proton affinity (kcal/mol)
- nitro: C=CC(OC(=O)C[N+](=O)[O-])C1CCC1; C=CC(OC(=[OH+])C[N+](=O)[O-])C1CCC1; 198.3
- cyanomethyl: C=CC(OC(=O)CCC#N)C1CCC1; C=CC(OC(=[OH+])CCC#N)C1CCC1; 201.0
- H: C=CC(OC(C)=O)C1CCC1; C=CC(OC(C)=[OH+])C1CCC1; 203.9
- ethyl: C=CC(OC(=O)CCC)C1CCC1; C=CC(OC(=[OH+])CCC)C1CCC1; 206.6
- phenoxy: C=CC(OC(=O)COc1ccccc1)C1CCC1; C=CC(OC(=[OH+])COc1ccccc1)C1CCC1; 208.6
- 4-methylphenyl: C=CC(OC(=O)Cc1ccc(C)cc1)C1CCC1; C=CC(OC(=[OH+])Cc1ccc(C)cc1)C1CCC1; 211.7
- benzyl: C=CC(OC(=O)CCc1ccccc1)C1CCC1; C=CC(OC(=[OH+])CCc1ccccc1)C1CCC1; 211.9
- acetyl: C=CC(OC(=O)CC(C)=O)C1CCC1; C=CC(OC(=[OH+])CC(C)=O)C1CCC1; 215.2